**Heats of reaction, calculated (isolated molecules, 298.15 K, ±4 kJ/mol)**

reaction	ΔH (kJ/mol)	ΔG (kJ/mol)
CC(=O)Nc1cc(NC(C)=O)nc(S)n1 + ClCl → CC(=O)Nc1nc(S)nc(NC(C)=O)c1Cl + Cl	-94.1	-85.0
CC(=O)Nc1cc(NC(C)=O)nc(S)n1 + O[N+](=O)[O-] → CC(=O)Nc1nc(S)nc(NC(C)=O)c1[N+](=O)[O-] + O	-82.1	-66.8
CC(=O)Nc1cc(S(C)(=O)=O)nc(C2CC2)n1 + ClCl → CC(=O)Nc1nc(C2CC2)nc(S(C)(=O)=O)c1Cl + Cl	-90.2	-83.7
CC(=O)Nc1cc(S(C)(=O)=O)nc(C2CC2)n1 + [H][H] → CC(=O)Nc1cc(S(C)(=O)=O)nc(C(C)C)n1	-147.5	-115.0
CC(=O)Nc1nc(C)cc(CN)n1 + O → CC(=O)O + Cc1cc(CN)nc(N)n1	-10.1	-18.5
CC(=O)Nc1nc(C)cc(CN)n1 + C → CC + Cc1cc(CN)nc(NC=O)n1	28.1	23.8
CC(=O)Nc1nc(O)cc(C#N)n1 + O[N+](=O)[O-] → CC(=O)Nc1nc(O)c([N+](=O)[O-])c(C#N)n1 + O	-86.7	-78.4
CC(=O)Nc1nc(O)cc(C#N)n1 + O → CC(=O)Nc1nc(O)cc(C(N)=O)n1	-103.6	-55.4